Computed reaction thermochemistry (isolated molecules, 298.15 K, ±0.7 kcal/mol)

reaction: type, reaction enthalpy (kcal/mol), ΔG (kcal/mol)
NC(=O)C=NC(=O)CSCCl + Cl (hydrogen chloride) = CSCC(=O)N=CC(N)=O + ClCl (chlorine): reverse of the chlorination of a saturated carbon, 26.1, 25.0
CSCC(=O)N=CC(=O)O + N (ammonia) = CSCC(=O)N=CC(N)=O + O (water): reverse of the hydrolysis of the C(=O)-N bond, -5.0, -5.5
CC(=O)Nc1occ(S)c1Cl + Cl (hydrogen chloride) = CC(=O)Nc1cc(S)co1 + ClCl (chlorine): reverse of the chlorination of the aromatic ring, 23.9, 23.8
O=C(CCl)Nc1cc(S)co1 + Cl (hydrogen chloride) = CC(=O)Nc1cc(S)co1 + ClCl (chlorine): reverse of the chlorination of a saturated carbon, 26.5, 25.2
CC(C)(Cl)C(N)C(=O)NCCl + Cl (hydrogen chloride) = CC(C)C(N)C(=O)NCCl + ClCl (chlorine): reverse of the chlorination of a saturated carbon, 32.4, 31.2
CC(C)C(N)C(=O)NCO + Cl (hydrogen chloride) = CC(C)C(N)C(=O)NCCl + O (water): reverse of the exchange of chlorine for hydroxyl, -1.4, -2.2
C=NO + CC1CCC(C)S1 = CC1CCC(C=NO)S1 + C (methane): reverse of the exchange of groups with methane, -6.6, -5.2
CC1CCC(CNO)S1 = CC1CCC(C=NO)S1 + [H][H] (hydrogen): reverse of the hydrogenation of the C=N bond, 13.9, 5.3